# Geometry, calculated (isolated molecules, Å, at the energy minimum)

25
C10H12O3
C 2.250 -1.337 1.644
H -0.906 -1.499 0.513
H 3.092 -0.655 1.756
H 1.837 -1.875 -1.810
H -2.506 0.369 0.559
C -1.602 0.461 -0.022
H -3.978 1.842 -0.369
C 0.728 0.637 -1.526
H 1.630 0.708 -2.120
H -3.110 2.526 1.028
H 3.258 -2.510 0.088
O 2.362 -2.284 2.693
H 1.327 -0.762 1.726
C -1.331 1.614 -0.751
H 0.029 2.597 -2.075
C 2.320 -2.011 0.310
H -3.827 3.603 -0.190
C -3.329 2.652 -0.034
C -0.159 1.697 -1.509
C 0.476 -0.522 -0.785
C 1.455 -1.640 -0.821
H 1.655 -2.923 2.573
C -0.695 -0.598 -0.046
O -2.140 2.705 -0.797
O 1.166 -2.795 -0.034
SMILES: COc1ccc([C@@H]2O[C@@H]2CO)cc1

25
C10H12O3
C 0.001 -0.228 1.304
H 0.201 0.397 2.163
H -0.005 4.354 -0.806
O 1.711 2.092 0.996
C -0.866 -2.269 0.362
H -2.237 -5.174 -0.064
C 0.543 2.731 0.470
H -0.612 -2.486 -1.770
C 0.189 -0.634 -1.051
H 0.515 -0.327 -2.036
O 2.007 4.153 -0.819
H -0.804 -4.608 -0.947
H 0.778 4.832 0.704
O -1.493 -3.445 0.627
C 0.413 0.197 0.037
C 0.792 4.098 -0.109
H -0.339 2.633 1.097
H -2.382 -3.824 -1.210
H 2.671 3.754 -0.248
C -1.737 -4.302 -0.471
C 1.061 1.515 -0.157
C -0.631 -1.446 1.467
H 1.623 1.638 -1.076
C -0.453 -1.864 -0.903
H -0.948 -1.788 2.441
SMILES: COc1ccc([C@@H]2O[C@H]2CO)cc1

27
C7H16O2SSi
Si -1.479 -3.074 1.451
H -0.743 0.169 -1.644
H -1.429 1.443 -0.640
H 0.366 3.804 -0.077
H 0.704 -1.077 1.889
C 0.585 0.847 -0.111
H -2.822 -3.400 0.928
H -1.631 -0.095 1.270
H -2.481 -0.733 -0.126
H -0.667 -4.307 1.504
C -1.487 -0.511 0.266
H 2.428 -0.162 0.367
H 1.050 4.216 -1.670
S 1.447 2.005 -1.165
H -0.484 3.313 -1.584
C 0.477 3.482 -1.109
C -0.818 0.539 -0.620
C 1.442 -0.415 -0.020
C -0.649 -1.790 0.367
C 0.762 -1.457 0.864
H 1.378 -2.357 0.897
H -0.563 -2.220 -0.639
H 0.544 1.334 0.868
H -1.623 -2.540 2.823
H 1.575 -0.819 -1.027
O 1.409 1.507 -2.512
O 2.710 2.299 -0.548
SMILES: CS(=O)(=O)[C@H]1CC[C@H]([SiH3])CC1